Conformers (computed, gas phase, atoms numbered as in the SMILES, hydrogens last, ±0.1 kcal/mol)

**CSc1cc([C@@H](O)c2cccc(NN)c2)ccc1C(F)(F)C#N**

conformer: shape | relative energy (kcal/mol)
1: C1-S2-C3-C4 70°; C4-C5-C6-O7 -4°; C5-C6-O7-H29 169°; C5-C6-C8-C9 122°; C11-C12-N13-N14 -159° | 0.00
2: C1-S2-C3-C4 70°; C4-C5-C6-O7 -8°; C5-C6-O7-H29 168°; C5-C6-C8-C9 119°; C11-C12-N13-N14 -25° | 0.44
3: C1-S2-C3-C4 -72°; C4-C5-C6-O7 -179°; C5-C6-O7-H29 169°; C5-C6-C8-C9 -67°; C11-C12-N13-N14 158° | 0.97
4: C1-S2-C3-C4 -69°; C4-C5-C6-O7 13°; C5-C6-O7-H29 172°; C5-C6-C8-C9 -67°; C11-C12-N13-N14 -158° | 1.00
5: C1-S2-C3-C4 69°; C4-C5-C6-O7 -11°; C5-C6-O7-H29 168°; C5-C6-C8-C9 121°; C11-C12-N13-N14 25° | 1.19

**O=C(Nc1nccnn1)N[C@@H]1c2nccnc2C[C@@H]1Cl**

1: O1-C2-N3-C4 179°; C2-N3-C4-N5 1°; O1-C2-N10-C11 0°; C2-N10-C11-C12 -177°; hydrogen bond N10-H···N5 1.97 Å | 0.00
2: O1-C2-N3-C4 179°; C2-N3-C4-N5 180°; O1-C2-N10-C11 -1°; C2-N10-C11-C12 53°; hydrogen bond N10-H···N9 1.92 Å | 1.41
3: O1-C2-N3-C4 -178°; C2-N3-C4-N5 180°; O1-C2-N10-C11 5°; C2-N10-C11-C12 -144°; hydrogen bond N10-H···N9 1.91 Å | 2.11
4: O1-C2-N3-C4 179°; C2-N3-C4-N5 1°; O1-C2-N10-C11 -2°; C2-N10-C11-C12 54°; hydrogen bond N10-H···N5 1.95 Å | 2.49